Computed positions (Å), molecules relaxed and distorted. Atoms in the order of the SMILES, hydrogens last

CC(=O)N\C=C/C=C/C=C\[S@](C)=O

9.176 eV higher:
Positions:
C1 -1.108 -2.838 1.414
C2 -1.854 -1.526 1.972
O3 -2.770 -1.564 2.742
N4 -1.377 -0.481 1.236
C5 -2.091 0.857 1.863
C6 -1.749 2.199 1.126
C7 -0.941 2.538 0.241
C8 0.357 1.756 -0.132
C9 1.172 2.088 -1.279
C10 2.028 1.359 -1.600
S11 2.378 -0.408 -0.920
C12 2.636 -1.258 -2.450
O13 1.120 -0.980 -0.385
H14 -0.996 -3.574 2.195
H15 -0.159 -2.560 0.939
H16 -1.898 -3.215 0.622
H17 -0.733 -0.372 0.704
H18 -2.835 0.788 2.453
H19 -2.471 2.899 1.567
H20 -1.122 3.148 -0.381
H21 0.661 1.045 0.638
H22 0.939 2.919 -1.650
H23 2.753 1.380 -2.340
H24 1.648 -0.985 -3.272
H25 2.758 -2.344 -2.357
H26 3.481 -0.943 -3.176

Relaxed:
Positions:
C1 -1.177 -2.719 1.343
C2 -1.847 -1.508 1.934
O3 -2.678 -1.568 2.817
N4 -1.456 -0.308 1.372
C5 -2.047 0.883 1.745
C6 -1.795 2.110 1.246
C7 -0.832 2.436 0.210
C8 0.306 1.749 -0.016
C9 1.163 1.993 -1.154
C10 2.103 1.156 -1.626
S11 2.455 -0.448 -0.951
C12 2.579 -1.277 -2.539
O13 1.227 -0.993 -0.302
H14 -1.104 -3.483 2.111
H15 -0.197 -2.487 0.935
H16 -1.806 -3.102 0.539
H17 -0.753 -0.341 0.648
H18 -2.805 0.744 2.503
H19 -2.422 2.910 1.614
H20 -1.072 3.272 -0.439
H21 0.602 0.966 0.661
H22 1.016 2.925 -1.690
H23 2.733 1.427 -2.465
H24 1.634 -1.161 -3.065
H25 2.774 -2.325 -2.323
H26 3.404 -0.852 -3.106

CC#C[C@H](N)C(=O)NCC1CC1

0.423 eV higher:
Positions:
C1 -0.229 -0.158 3.930
C2 -0.310 -0.961 2.679
C3 -0.416 -1.599 1.670
C4 -0.420 -2.443 0.500
N5 0.170 -3.692 0.694
C6 0.061 -1.650 -0.775
O7 0.454 -2.318 -1.718
N8 0.094 -0.348 -0.684
C9 0.474 0.482 -1.804
C10 -0.375 1.752 -1.888
C11 0.229 2.981 -2.417
C12 -0.097 2.935 -0.991
H13 0.590 -0.454 4.534
H14 -1.145 -0.261 4.558
H15 -0.135 0.927 3.710
H16 -1.489 -2.614 0.261
H17 0.313 -4.117 -0.249
H18 1.149 -3.568 1.045
H19 -0.169 0.112 0.185
H20 0.391 -0.100 -2.708
H21 1.537 0.774 -1.667
H22 -1.403 1.534 -2.106
H23 -0.428 3.588 -3.029
H24 1.229 2.963 -2.783
H25 0.775 2.808 -0.332
H26 -0.931 3.477 -0.570

Relaxed:
Positions:
C1 -0.245 -0.145 3.925
C2 -0.322 -0.942 2.704
C3 -0.394 -1.622 1.710
C4 -0.457 -2.423 0.487
N5 0.184 -3.718 0.676
C6 0.085 -1.679 -0.752
O7 0.445 -2.319 -1.727
N8 0.061 -0.335 -0.698
C9 0.478 0.502 -1.807
C10 -0.372 1.735 -1.890
C11 0.230 2.989 -2.448
C12 -0.063 2.890 -0.976
H13 0.610 -0.450 4.525
H14 -1.145 -0.271 4.524
H15 -0.135 0.912 3.692
H16 -1.510 -2.609 0.255
H17 0.321 -4.116 -0.247
H18 1.109 -3.571 1.061
H19 -0.158 0.098 0.184
H20 0.403 -0.103 -2.708
H21 1.527 0.791 -1.691
H22 -1.416 1.558 -2.106
H23 -0.397 3.630 -3.047
H24 1.265 2.950 -2.755
H25 0.781 2.785 -0.308
H26 -0.887 3.465 -0.583

COC[C@H](C#N)CBr

Relaxed:
Positions:
C1 -1.933 -1.022 1.233
O2 -0.614 -0.903 0.744
C3 -0.295 0.429 0.437
C4 1.118 0.422 -0.134
C5 1.554 1.795 -0.402
N6 1.892 2.883 -0.595
C7 1.263 -0.472 -1.357
Br8 0.143 0.099 -2.834
H9 -2.103 -2.073 1.446
H10 -2.065 -0.441 2.149
H11 -2.658 -0.681 0.489
H12 -0.326 1.057 1.333
H13 -0.993 0.840 -0.299
H14 1.781 0.010 0.632
H15 2.281 -0.465 -1.731
H16 0.952 -1.480 -1.108

3.815 eV higher:
Positions:
C1 -1.930 -0.970 1.264
O2 -0.739 -1.004 0.658
C3 -0.165 0.480 0.456
C4 1.123 0.348 -0.246
C5 1.533 1.699 -0.430
N6 1.863 2.978 -0.596
C7 1.253 -0.445 -1.410
Br8 0.105 0.152 -2.682
H9 -1.988 -1.983 1.493
H10 -2.164 -0.456 2.096
H11 -2.608 -0.764 0.531
H12 -0.301 1.100 1.389
H13 -1.050 0.791 -0.099
H14 1.882 -0.060 0.690
H15 2.312 -0.497 -1.789
H16 0.887 -1.530 -1.166

N#CCC(=N)OCc1ccc(C(F)(F)F)cc1

0.570 eV higher:
Positions:
N1 1.574 -0.242 -5.275
C2 0.868 -0.677 -4.514
C3 -0.002 -1.286 -3.478
C4 -0.570 -0.217 -2.542
N5 -0.275 1.011 -2.472
O6 -1.402 -0.827 -1.669
C7 -1.986 -0.014 -0.647
C8 -0.984 0.118 0.482
C9 -0.778 -0.965 1.336
C10 0.112 -0.824 2.417
C11 0.784 0.328 2.610
C12 1.689 0.504 3.855
F13 2.372 -0.657 4.027
F14 2.607 1.497 3.678
F15 1.075 0.713 4.920
C16 0.573 1.438 1.810
C17 -0.325 1.323 0.740
H18 0.531 -2.070 -2.911
H19 -0.911 -1.743 -3.994
H20 0.398 1.247 -3.218
H21 -2.196 0.946 -1.061
H22 -2.860 -0.501 -0.327
H23 -1.342 -1.863 1.183
H24 0.255 -1.649 3.069
H25 1.094 2.349 1.955
H26 -0.400 2.144 0.032

Relaxed:
Positions:
N1 1.584 -0.230 -5.276
C2 0.875 -0.716 -4.504
C3 -0.026 -1.282 -3.508
C4 -0.538 -0.236 -2.540
N5 -0.264 0.995 -2.485
O6 -1.389 -0.835 -1.688
C7 -1.937 -0.002 -0.648
C8 -0.984 0.135 0.504
C9 -0.784 -0.944 1.366
C10 0.099 -0.841 2.430
C11 0.783 0.353 2.640
C12 1.697 0.471 3.822
F13 2.385 -0.658 4.033
F14 2.585 1.458 3.677
F15 1.015 0.722 4.950
C16 0.589 1.436 1.792
C17 -0.291 1.322 0.723
H18 0.489 -2.060 -2.946
H19 -0.875 -1.751 -4.004
H20 0.386 1.257 -3.219
H21 -2.191 0.970 -1.066
H22 -2.839 -0.525 -0.343
H23 -1.321 -1.868 1.199
H24 0.255 -1.678 3.095
H25 1.129 2.355 1.959
H26 -0.430 2.148 0.040

Cc1ccc(CC(=C=O)[C@H]2CO2)cc1

Relaxed:
Positions:
C1 2.450 -2.037 -2.738
C2 1.422 -1.615 -1.728
C3 1.656 -1.739 -0.362
C4 0.705 -1.328 0.570
C5 -0.506 -0.783 0.157
C6 -1.529 -0.315 1.160
C7 -1.615 1.197 1.212
C8 -2.735 1.829 0.936
O9 -3.726 2.387 0.688
C10 -0.417 1.985 1.576
C11 -0.509 3.255 2.292
O12 -0.101 2.070 2.977
C13 -0.742 -0.653 -1.213
C14 0.204 -1.066 -2.139
H15 2.939 -1.168 -3.181
H16 1.994 -2.604 -3.548
H17 3.219 -2.656 -2.280
H18 2.591 -2.165 -0.019
H19 0.908 -1.435 1.628
H20 -2.509 -0.727 0.916
H21 -1.262 -0.682 2.152
H22 0.458 1.804 0.961
H23 -1.485 3.630 2.575
H24 0.265 3.999 2.158
H25 -1.676 -0.224 -1.554
H26 -0.002 -0.962 -3.197

0.573 eV higher:
Positions:
C1 2.450 -2.037 -2.738
C2 1.422 -1.615 -1.728
C3 1.656 -1.739 -0.362
C4 0.705 -1.328 0.570
C5 -0.506 -0.783 0.157
C6 -1.529 -0.315 1.160
C7 -1.503 1.133 1.239
C8 -2.735 1.829 0.936
O9 -3.726 2.387 0.688
C10 -0.417 1.985 1.576
C11 -0.509 3.255 2.292
O12 -0.101 2.070 2.977
C13 -0.742 -0.653 -1.213
C14 0.204 -1.066 -2.139
H15 2.939 -1.168 -3.181
H16 1.994 -2.604 -3.548
H17 3.219 -2.656 -2.280
H18 2.591 -2.165 -0.019
H19 0.908 -1.435 1.628
H20 -2.509 -0.727 0.916
H21 -1.262 -0.682 2.152
H22 0.458 1.804 0.961
H23 -1.485 3.630 2.575
H24 0.265 3.999 2.158
H25 -1.676 -0.224 -1.554
H26 -0.002 -0.962 -3.197

Brc1ccc(Cc2ccccc2)o1

Relaxed:
Positions:
Br1 -0.703 -1.451 -4.332
C2 -1.440 -1.013 -2.690
C3 -2.635 -0.476 -2.353
C4 -2.612 -0.383 -0.921
C5 -1.413 -0.869 -0.515
C6 -0.761 -1.019 0.811
C7 0.441 -0.116 0.974
C8 0.270 1.260 1.126
C9 1.369 2.097 1.261
C10 2.657 1.568 1.240
C11 2.835 0.200 1.084
C12 1.731 -0.637 0.951
O13 -0.677 -1.263 -1.601
H14 -3.418 -0.188 -3.030
H15 -3.389 -0.004 -0.281
H16 -0.458 -2.056 0.956
H17 -1.508 -0.787 1.571
H18 -0.730 1.675 1.134
H19 1.223 3.162 1.383
H20 3.513 2.219 1.345
H21 3.832 -0.218 1.065
H22 1.873 -1.702 0.826

1.840 eV higher:
Positions:
Br1 -0.732 -1.474 -4.379
C2 -1.460 -0.955 -2.713
C3 -2.630 -0.480 -2.365
C4 -2.599 -0.314 -0.936
C5 -1.386 -0.849 -0.493
C6 -0.718 -1.085 0.780
C7 0.476 -0.117 0.949
C8 0.368 1.214 1.131
C9 1.395 2.097 1.227
C10 2.573 1.624 1.272
C11 2.855 0.280 1.066
C12 1.755 -0.664 0.929
O13 -0.634 -1.249 -1.666
H14 -3.450 -0.216 -2.945
H15 -3.388 0.019 -0.222
H16 -0.471 -2.130 0.912
H17 -1.517 -0.830 1.593
H18 -0.729 1.726 1.135
H19 1.271 3.200 1.432
H20 3.453 2.156 1.345
H21 3.870 -0.303 1.071
H22 1.860 -1.683 0.761